Geometry, calculated (isolated molecules, Å, at the energy minimum)

NC(=O)[C@@H]1CC[C@@H]2CCN[C@@H]2C1, C9H16N2O:

Rotational constants (GHz): 1.665, 0.724, 0.626

28
C9H16N2O
N -1.19 1.84 1.61
C -0.21 2.52 0.95
O -0.10 3.73 1.01
C 0.73 1.66 0.11
C 0.02 1.22 -1.18
C 0.74 0.03 -1.80
C 0.59 -1.21 -0.93
C -0.80 -1.86 -1.05
C -1.21 -2.17 0.38
N -0.64 -1.03 1.11
C 0.73 -0.89 0.58
C 1.35 0.47 0.87
H -1.89 2.38 2.08
H -1.31 0.85 1.43
H 1.53 2.34 -0.16
H -0.02 2.06 -1.87
H -1.01 0.94 -0.96
H 1.80 0.28 -1.93
H 0.35 -0.18 -2.80
H 1.36 -1.93 -1.21
H -1.51 -1.16 -1.49
H -0.79 -2.75 -1.68
H -2.28 -2.22 0.53
H -0.77 -3.12 0.70
H -0.61 -1.21 2.11
H 1.38 -1.65 1.04
H 1.34 0.66 1.95
H 2.40 0.40 0.59

NC(=O)[C@@H]1CC[C@@H]2CCN[C@H]2C1, C9H16N2O:

Rotational constants (GHz): 1.639, 0.681, 0.592

28
C9H16N2O
N -2.88 0.69 -1.48
C -1.68 0.13 -1.84
O -1.63 -0.96 -2.37
C -0.45 0.97 -1.51
C 0.84 0.23 -1.90
C 1.18 -0.92 -0.96
C 1.19 -0.42 0.47
C 1.37 -1.42 1.61
C 0.75 -0.69 2.82
N 0.02 0.47 2.25
C -0.14 0.20 0.83
C -0.42 1.41 -0.03
H -2.94 1.66 -1.23
H -3.70 0.24 -1.83
H -0.53 1.87 -2.13
H 0.74 -0.13 -2.92
H 1.65 0.96 -1.89
H 0.44 -1.72 -1.07
H 2.16 -1.34 -1.23
H 1.94 0.37 0.57
H 0.82 -2.33 1.39
H 2.41 -1.69 1.79
H 0.09 -1.35 3.38
H 1.52 -0.33 3.51
H -0.87 0.61 2.72
H -0.93 -0.55 0.64
H 0.38 2.14 0.12
H -1.35 1.90 0.26

CC(C)(C)BCc1ccc(N)cc1, C11H18BN:

Rotational constants (GHz): 1.564, 0.431, 0.415

31
C11H18BN
C -0.94 1.34 2.08
C -1.61 1.06 0.74
C -1.99 -0.43 0.67
C -2.90 1.89 0.65
B -0.75 1.41 -0.53
C 0.77 1.82 -0.53
C 1.30 0.41 -0.70
C 1.19 -0.27 -1.92
C 1.61 -1.58 -2.06
C 2.15 -2.27 -0.98
N 2.63 -3.58 -1.13
C 2.27 -1.61 0.24
C 1.85 -0.30 0.38
H -0.65 2.39 2.17
H -0.05 0.74 2.22
H -1.62 1.12 2.91
H -2.48 -0.67 -0.27
H -1.11 -1.07 0.76
H -2.68 -0.68 1.48
H -3.56 1.65 1.49
H -2.69 2.96 0.68
H -3.44 1.68 -0.28
H -1.28 1.27 -1.59
H 1.07 2.44 -1.38
H 1.14 2.25 0.39
H 0.76 0.25 -2.77
H 1.52 -2.07 -3.02
H 2.65 -4.11 -0.28
H 2.18 -4.10 -1.87
H 2.71 -2.13 1.09
H 1.96 0.20 1.34

C/C(=C\c1ccncc1)N(C)C, C10H14N2:

Rotational constants (GHz): 2.497, 0.461, 0.405

26
C10H14N2
C 1.69 0.52 0.61
C 0.46 -0.33 0.76
C -0.64 -0.18 -0.01
C -0.83 0.78 -1.10
C -2.08 1.38 -1.29
C -2.27 2.27 -2.33
N -1.32 2.60 -3.21
C -0.13 2.02 -3.05
C 0.16 1.11 -2.04
N 0.50 -1.21 1.84
C 1.73 -1.97 2.02
C -0.67 -2.03 2.07
H 2.47 0.02 0.03
H 1.45 1.45 0.10
H 2.10 0.76 1.59
H -1.51 -0.77 0.22
H -2.89 1.15 -0.61
H -3.23 2.74 -2.47
H 0.63 2.27 -3.78
H 1.13 0.65 -2.00
H 1.73 -2.44 3.00
H 1.84 -2.76 1.26
H 2.60 -1.32 1.96
H -0.51 -2.61 2.98
H -0.87 -2.72 1.25
H -1.54 -1.40 2.22

C#CCC(=O)N[C@@H]1CCCSC1, C9H13NOS:

Rotational constants (GHz): 1.623, 0.414, 0.360

25
C9H13NOS
C -1.80 -2.14 -3.17
C -1.67 -2.56 -2.05
C -1.50 -3.03 -0.68
C -0.87 -2.04 0.29
O -0.68 -2.37 1.45
N -0.55 -0.83 -0.20
C 0.05 0.20 0.64
C -0.17 1.55 -0.02
C 0.39 2.71 0.79
C 1.89 2.58 1.03
S 2.30 1.09 1.97
C 1.53 -0.10 0.86
H -1.92 -1.78 -4.17
H -2.46 -3.31 -0.26
H -0.88 -3.93 -0.67
H -0.72 -0.65 -1.17
H -0.45 0.17 1.61
H -1.24 1.70 -0.19
H 0.31 1.54 -1.01
H -0.12 2.76 1.76
H 0.19 3.65 0.27
H 2.43 2.57 0.09
H 2.26 3.41 1.62
H 1.64 -1.08 1.32
H 2.05 -0.11 -0.10

CCC/C=C/C(=O)CC#N, C8H11NO:

Rotational constants (GHz): 1.786, 0.816, 0.644

21
C8H11NO
C 2.12 0.91 -0.96
C 1.87 -0.56 -1.30
C 0.39 -0.85 -1.56
C -0.45 -0.59 -0.36
C -1.48 0.26 -0.31
C -2.29 0.53 0.89
O -3.27 1.24 0.85
C -1.89 -0.12 2.22
C -0.55 0.26 2.66
N 0.52 0.56 2.98
H 3.18 1.10 -0.83
H 1.61 1.20 -0.05
H 1.76 1.55 -1.77
H 2.44 -0.84 -2.18
H 2.22 -1.19 -0.48
H 0.03 -0.25 -2.40
H 0.28 -1.90 -1.85
H -0.16 -1.13 0.54
H -1.78 0.81 -1.19
H -2.62 0.21 2.96
H -1.94 -1.20 2.14